# Bonds broken and formed, computed (gas phase, 298.15 K, bond dissociation enthalpies in kcal/mol, ±0.6 kcal/mol)

C=CCC1C=CCCC1C=O + N (ammonia) -> NC1C=CCCC1C=O + C=CC (propene); broken C-C in C=CCC1C=CCCC1C=O 59.5, N-H in N (ammonia) 107.2; formed C-N in NC1C=CCCC1C=O 71.0, C-H in C=CC (propene) 87.4; ΔH 166.7 - 158.4 = 8.3 kcal/mol

Nc1ccc2cc(-c3ccccc3)oc2c1 + Br (hydrogen bromide) -> Brc1ccccc1 (bromobenzene) + Nc1ccc2ccoc2c1; broken C-C in Nc1ccc2cc(-c3ccccc3)oc2c1 128.0, Br-H in Br (hydrogen bromide) 87.2; formed C-Br in Brc1ccccc1 (bromobenzene) 82.1, C-H in Nc1ccc2ccoc2c1 119.6; ΔH 215.2 - 201.7 = 13.5 kcal/mol